Heats of reaction, calculated (gas phase, 298.15 K, machine-learned potential, ±0.03 eV)

reaction	ΔH (eV)
O=C(CCl)Oc1cc(C2CC2)n[nH]1 + Cl → CC(=O)Oc1cc(C2CC2)n[nH]1 + ClCl	0.953
CC + O=COc1cc(C2CC2)n[nH]1 → CC(=O)Oc1cc(C2CC2)n[nH]1 + C	-0.462